Deprotonation enthalpies (calculated, gas phase, 298.15 K, from a machine-learned potential, ±2 kJ/mol)

**CC(C)(C)c1ccc2nc(S(C)(=O)=O)[nH]c2c1**

ion formed,atom,deprotonation enthalpy (kJ/mol)
CC(C)(C)c1ccc2nc(S(C)(=O)=O)[n-]c2c1,N,1374
[CH2-]S(=O)(=O)c1nc2ccc(C(C)(C)C)cc2[nH]1,C,1486

**COC(O)(Cc1ccc(C)cc1)S(C)=O**

ion formed,atom,deprotonation enthalpy (kJ/mol)
COC([O-])(Cc1ccc(C)cc1)S(C)=O,O,1432
[CH2-]S(=O)C(O)(Cc1ccc(C)cc1)OC,C,1520

**O=C(CC1CO1)OP(=O)(O)O**

ion formed,atom,deprotonation enthalpy (kJ/mol)
O=C(CC1CO1)OP(=O)([O-])O,O,1328

**N#CC(F)c1csnn1**

ion formed,atom,deprotonation enthalpy (kJ/mol)
N#C[C-](F)c1csnn1,C,1447